# Calculated tautomeric equilibria (isolated molecules, 298.15 K, machine-learned potential, ±0.6 kcal/mol)

| tautomer A | tautomer B | ΔH (A to B) (kcal/mol) | ΔG (A to B) (kcal/mol) | B at equilibrium (%) |
| --- | --- | --- | --- | --- |
| COC(=O)C1CC(Cc2ccccc2)CO1 | COC(O)=C1CC(Cc2ccccc2)CO1 | 24.8 | 24.4 | <1 |
| COC(=O)C1CC(Cl)CO1 | COC(O)=C1CC(Cl)CO1 | 24.9 | 24.3 | <1 |